## Bond dissociation enthalpies of CC(CO)CO (computed, gas phase, 298.15 K, machine-learned potential, ±1.8 kJ/mol)

| bond | radicals formed | bond dissociation enthalpy (kJ/mol) |
| --- | --- | --- |
| O-H | CC(C[O])CO + [H] (hydrogen atom) | 443 |
| C-H | [CH2]C(CO)CO + [H] (hydrogen atom) | 426 |
| C-H | C[C](CO)CO + [H] (hydrogen atom) | 412 |
| C-O | [CH2]C(C)CO + [OH] (hydroxyl radical) | 400 |
| C-H | CC([CH]O)CO + [H] (hydrogen atom) | 392 |
| C-C | [CH3] (methyl radical) + OC[CH]CO | 379 |
| C-C | C[CH]CO + [CH2]O | 364 |